# Calculated electron affinities of radicals (gas phase, 298.15 K, ±0.02 eV)

| radical | anion | electron affinity (eV) |
| --- | --- | --- |
| [C]#CCC=NOC(C)=O | [C-]#CCC=NOC(C)=O | 3.393 |
| C#CCC=NOC([CH2])=O | C#CCC=NOC([CH2-])=O | 2.096 |
| CCc1ccc([S])s1 | CCc1ccc([S-])s1 | 2.200 |
| COC(=O)[CH]OCC#N | COC(=O)[CH-]OCC#N | 1.896 |
| COC(=O)CO[CH]C#N | COC(=O)CO[CH-]C#N | 1.439 |